Relaxed molecules, calculated positions (Å). Atoms in no particular order

H1: at (-3.805, 0.920, -1.338)
H2: at (2.230, 1.900, -2.914)
H3: at (-1.729, -0.862, 2.691)
H4: at (-2.849, 0.341, -2.733)
H5: at (-0.885, 1.240, 1.708)
F6: at (-0.536, -4.412, 1.542)
C7: at (-0.876, -0.877, 2.028)
C8: at (-0.740, -3.356, 2.339)
H9: at (1.813, 0.300, -2.263)
H10: at (2.963, 2.630, -0.621)
F11: at (-2.049, -3.314, 2.616)
H12: at (1.323, -3.040, 0.628)
H13: at (-2.688, -0.454, -1.173)
C14: at (2.528, 1.634, -0.673)
C15: at (-0.257, -2.083, 1.717)
C16: at (-2.855, 0.507, -1.659)
C17: at (1.316, -0.915, 0.322)
F18: at (-0.109, -3.618, 3.494)
C19: at (1.131, 1.604, -0.004)
O20: at (-1.851, 2.387, -0.536)
H21: at (0.341, 2.890, -1.594)
C22: at (1.862, 1.365, -2.042)
H23: at (0.917, 2.415, 0.690)
H24: at (3.262, 0.913, -0.321)
O25: at (-0.579, 1.061, -1.826)
H26: at (2.171, -0.952, -0.338)
C27: at (0.703, 0.303, 0.613)
C28: at (-0.396, 0.303, 1.477)
C29: at (0.843, -2.102, 0.868)
C30: at (-1.748, 1.437, -1.268)
C31: at (0.546, 1.835, -1.429)

Bonds of each atom but hydrogen, with their lengths:
F6: C8 1.339
C7: H3 1.080, C15 1.391, C28 1.388
C8: F6 1.339, F11 1.339, C15 1.497, F18 1.342
F11: C8 1.339
C14: H10 1.088, C19 1.549, C22 1.546, H24 1.087
C15: C7 1.391, C8 1.497, C29 1.390
C16: H1 1.084, H4 1.087, H13 1.090, C30 1.498
C17: H26 1.081, C27 1.394, C29 1.390
F18: C8 1.342
C19: C14 1.549, H23 1.089, C27 1.502, C31 1.558
O20: C30 1.204
C22: H2 1.087, H9 1.089, C14 1.546, C31 1.526
O25: C30 1.349, C31 1.422
C27: C17 1.394, C19 1.502, C28 1.398
C28: H5 1.082, C7 1.388, C27 1.398
C29: H12 1.081, C15 1.390, C17 1.390
C30: C16 1.498, O20 1.204, O25 1.349
C31: C19 1.558, H21 1.087, C22 1.526, O25 1.422

Double bond: O20=C30
Aromatic bonds: C7:C15, C7:C28, C15:C29, C17:C27, C17:C29, C27:C28

SMILES: CC(=O)O[C@@H]1CC[C@@H]1c1ccc(C(F)(F)F)cc1

Atoms in the order of the SMILES: C16, C30, O20, O25, C31, C22, C14, C19, C27, C28, C7, C15, C8, F6, F11, F18, C29, C17

C1: at (1.778, 0.853, 2.424)
H2: at (1.833, 1.910, 2.639)
C3: at (-0.371, 0.906, -0.382)
H4: at (2.324, 0.163, 3.048)
C5: at (1.042, 0.416, 1.398)
C6: at (-0.605, -0.450, -0.849)
H7: at (0.993, -0.649, 1.188)
C8: at (-1.410, -0.649, -1.902)
N9: at (0.344, 1.325, 0.601)
H10: at (-0.142, -1.298, -0.360)
O11: at (-1.729, -1.837, -2.456)
H12: at (-0.881, 1.679, -0.954)
H13: at (-1.893, 0.170, -2.418)
H14: at (-1.281, -2.541, -1.979)

Bonds of each atom but hydrogen, with their lengths:
C1: H2 1.080, H4 1.079, C5 1.336
C3: C6 1.453, N9 1.286, H12 1.088
C5: C1 1.336, H7 1.087, N9 1.396
C6: C3 1.453, C8 1.340, H10 1.083
C8: C6 1.340, O11 1.349, H13 1.082
N9: C3 1.286, C5 1.396
O11: C8 1.349, H14 0.961

Double bonds: C1=C5, C3=N9, C6=C8

SMILES: C=C/N=C\C=C\O

Atoms in the order of the SMILES: C1, C5, N9, C3, C6, C8, O11

H1: at (-0.524, -2.493, 1.267)
N2: at (-1.049, -2.546, 0.403)
H3: at (1.315, 1.788, -3.850)
O4: at (1.086, -0.992, 2.023)
C5: at (0.826, 2.350, -3.056)
H6: at (0.097, 3.018, -3.511)
C7: at (-0.370, 0.703, -1.332)
H8: at (1.324, 0.778, 0.891)
H9: at (0.142, -0.011, 3.656)
H10: at (-2.074, -0.243, -0.574)
H11: at (-0.973, -3.497, 0.074)
C12: at (-0.821, 0.292, 1.066)
H13: at (0.637, -1.600, -0.520)
H14: at (1.875, 0.496, 3.318)
C15: at (0.944, 0.101, 2.936)
C16: at (-1.001, -0.211, -0.374)
C17: at (-0.455, -1.632, -0.569)
H18: at (-0.726, -1.960, -1.572)
H19: at (1.580, 2.958, -2.559)
H20: at (-1.199, 1.314, 1.130)
C21: at (0.179, 1.448, -2.107)
H22: at (-1.416, -0.330, 1.734)
C23: at (0.606, 0.270, 1.525)

Bonds of each atom but hydrogen, with their lengths:
N2: H1 1.012, H11 1.009, C17 1.460
O4: C15 1.431, C23 1.439
C5: H3 1.089, H6 1.088, H19 1.089, C21 1.460
C7: C16 1.467, C21 1.207
C12: C16 1.536, H20 1.092, H22 1.090, C23 1.499
C15: O4 1.431, H9 1.084, H14 1.081, C23 1.461
C16: C7 1.467, H10 1.092, C12 1.536, C17 1.535
C17: N2 1.460, H13 1.094, C16 1.535, H18 1.090
C21: C5 1.460, C7 1.207
C23: O4 1.439, H8 1.084, C12 1.499, C15 1.461

Triple bond: C7#C21

SMILES: CC#C[C@@H](CN)C[C@H]1CO1

Atoms in the order of the SMILES: C5, C21, C7, C16, C17, N2, C12, C23, C15, O4